## Bond strengths, calculated (gas phase, 298.15 K, some bonds left out, ±0.5 kcal/mol)

### COP(=O)(OC)OC1CCCC1C(F)(F)F

| bond | radicals formed | bond dissociation enthalpy (kcal/mol) |
| --- | --- | --- |
| C-O | [CH3] + COP([O])(=O)OC1CCCC1C(F)(F)F | 90.8 |
| C-O | COP([O])(=O)OC + FC(F)(F)C1[CH]CCC1 | 91.0 |
| C-H | COP(=O)(OC)O[C]1CCCC1C(F)(F)F + [H] | 97.1 |
| C-H | COP(=O)(OC)OC1C[CH]CC1C(F)(F)F + [H] | 97.5 |
| C-H | COP(=O)(OC)OC1CC[CH]C1C(F)(F)F + [H] | 97.8 |
| C-C | COP(=O)(OC)OC1[CH]CCC1 + F[C](F)F | 98.1 |
| C-H | COP(=O)(OC)OC1CCC[C]1C(F)(F)F + [H] | 98.5 |
| C-H | COP(=O)(OC)OC1[CH]CCC1C(F)(F)F + [H] | 99.3 |
| C-H | [CH2]OP(=O)(OC)OC1CCCC1C(F)(F)F + [H] | 100.5 |
| O-P | C[O] + CO[P](=O)OC1CCCC1C(F)(F)F | 113.1 |
| O-P | CO[P](=O)OC + [O]C1CCCC1C(F)(F)F | 113.7 |
| C-F | COP(=O)(OC)OC1CCCC1[C](F)F + [F] | 128.0 |

### C=C[SiH2]CNC(C)=O

| bond | radicals formed | bond dissociation enthalpy (kcal/mol) |
| --- | --- | --- |
| C-Si | C=C[SiH2] + [CH2]NC(C)=O | 77.6 |
| C-C | C=C[SiH2]CN[C]=O + [CH3] | 88.8 |
| C-H | C=C[SiH2][CH]NC(C)=O + [H] | 88.8 |
| Si-H | C=C[SiH]CNC(C)=O + [H] | 91.5 |
| C-N | [CH2][SiH2]C=C + CC([NH])=O | 91.5 |
| C-N | C=C[SiH2]C[NH] + C[C]=O | 93.4 |
| C-Si | [CH]=C + CC(=O)NC[SiH2] | 99.1 |
| C-H | [CH2]C(=O)NC[SiH2]C=C + [H] | 99.1 |
| C-H | C=[C][SiH2]CNC(C)=O + [H] | 102.0 |
| N-H | C=C[SiH2]C[N]C(C)=O + [H] | 102.3 |
| C-H | [CH]=C[SiH2]CNC(C)=O + [H] | 107.0 |

### C[Si](C)(C)C1C=C1C(N)=O

| bond | radicals formed | bond dissociation enthalpy (kcal/mol) |
| --- | --- | --- |
| C-H | C[Si](C)(C)[C]1C=C1C(N)=O + [H] | 86.4 |
| C-Si | C[Si](C)C + NC(=O)C1=C[CH]1 | 89.2 |
| C-N | C[Si](C)(C)C1C=C1[C]=O + [NH2] | 91.0 |
| C-Si | [CH3] + C[Si](C)C1C=C1C(N)=O | 92.0 |
| C-C | C[Si](C)(C)C1[C]=C1 + N[C]=O | 96.6 |
| C-H | [CH2][Si](C)(C)C1C=C1C(N)=O + [H] | 100.7 |
| C-H | C[Si](C)(C)C1[C]=C1C(N)=O + [H] | 107.1 |
| N-H | C[Si](C)(C)C1C=C1C([NH])=O + [H] | 112.2 |

### OCc1c[nH]c(Cl)c1

| bond | radicals formed | bond dissociation enthalpy (kcal/mol) |
| --- | --- | --- |
| C-O | [OH] + [CH2]c1c[nH]c(Cl)c1 | 81.6 |
| C-H | O[CH]c1c[nH]c(Cl)c1 + [H] | 85.5 |
| N-H | OCC1=C[N]C(Cl)=C1 + [H] | 88.7 |
| C-Cl | OCc1c[c][nH]c1 + [Cl] | 101.5 |
| O-H | [O]Cc1c[nH]c(Cl)c1 + [H] | 104.6 |
| C-C | [CH2]O + Clc1c[c]c[nH]1 | 105.1 |
| C-H | OCc1[c][nH]c(Cl)c1 + [H] | 120.2 |
| C-H | OCc1[c]c(Cl)[nH]c1 + [H] | 120.7 |

### CC(C)(C)CC(N)C(=O)O

| bond | radicals formed | bond dissociation enthalpy (kcal/mol) |
| --- | --- | --- |
| C-C | [CH2]C(C)(C)C + N[CH]C(=O)O | 68.4 |
| C-H | CC(C)(C)C[C](N)C(=O)O + [H] | 76.5 |
| C-N | CC(C)(C)C[CH]C(=O)O + [NH2] | 77.4 |
| C-C | CC(C)(C)C[CH]N + O=[C]O | 83.8 |
| C-C | [CH3] + C[C](C)CC(N)C(=O)O | 85.0 |
| C-C | C[C](C)C + [CH2]C(N)C(=O)O | 85.3 |
| C-H | CC(C)(C)[CH]C(N)C(=O)O + [H] | 99.4 |
| C-H | [CH2]C(C)(C)CC(N)C(=O)O + [H] | 100.5 |
| N-H | CC(C)(C)CC([NH])C(=O)O + [H] | 100.8 |
| C-O | CC(C)(C)CC(N)[C]=O + [OH] | 108.1 |

### CCOC1CCC(C(C)=O)C(OCC)(C(N)=O)C1

| bond | radicals formed | bond dissociation enthalpy (kcal/mol) |
| --- | --- | --- |
| C-O | CCOC1CCC(C(C)=O)[C](C(N)=O)C1 + CC[O] | 79.2 |
| C-C | CCOC1CC[CH]C(OCC)(C(N)=O)C1 + C[C]=O | 80.7 |
| C-O | CCOC1CCC(C(C)=O)C([O])(C(N)=O)C1 + [CH2]C | 82.0 |
| C-C | CCO[C]1CC(OCC)CCC1C(C)=O + N[C]=O | 82.8 |
| C-C | CCOC1CCC([C]=O)C(OCC)(C(N)=O)C1 + [CH3] | 83.9 |
| C-O | [CH2]C + CCOC1(C(N)=O)CC([O])CCC1C(C)=O | 86.5 |
| C-O | CC[O] + CCOC1(C(N)=O)C[CH]CCC1C(C)=O | 86.8 |
| C-C | [CH3] + [CH2]OC1CCC(C(C)=O)C(OCC)(C(N)=O)C1 | 87.8 |
| C-C | [CH2]OC1(C(N)=O)CC(OCC)CCC1C(C)=O + [CH3] | 89.0 |
| C-H | CCOC1CC[C](C(C)=O)C(OCC)(C(N)=O)C1 + [H] | 91.7 |
| C-H | C[CH]OC1CCC(C(C)=O)C(OCC)(C(N)=O)C1 + [H] | 94.3 |
| C-H | C[CH]OC1(C(N)=O)CC(OCC)CCC1C(C)=O + [H] | 95.5 |
| C-H | CCO[C]1CCC(C(C)=O)C(OCC)(C(N)=O)C1 + [H] | 95.5 |
| C-H | [CH2]C(=O)C1CCC(OCC)CC1(OCC)C(N)=O + [H] | 96.0 |
| C-N | CCOC1CCC(C(C)=O)C([C]=O)(OCC)C1 + [NH2] | 99.4 |
| C-H | CCOC1[CH]C(OCC)(C(N)=O)C(C(C)=O)CC1 + [H] | 100.0 |
| C-H | CCOC1C[CH]C(C(C)=O)C(OCC)(C(N)=O)C1 + [H] | 100.0 |
| C-H | CCOC1[CH]CC(C(C)=O)C(OCC)(C(N)=O)C1 + [H] | 100.9 |
| C-H | [CH2]COC1(C(N)=O)CC(OCC)CCC1C(C)=O + [H] | 103.0 |
| C-H | [CH2]COC1CCC(C(C)=O)C(OCC)(C(N)=O)C1 + [H] | 103.2 |
| N-H | CCOC1CCC(C(C)=O)C(OCC)(C([NH])=O)C1 + [H] | 113.1 |